Calculated weakest bonds of unstable molecules (isolated molecules, 298.15 K, from a machine-learned potential, ±0.5 kcal/mol):

molecule	weakest bond	bond dissociation enthalpy (kcal/mol)
CC=CC(=O)OO	O-O	46.1
COCC(=O)OO[N+](=O)[O-]	N-O	28.2